## Calculated proton affinities (isolated molecules, 298.15 K, ±1.9 kJ/mol)

### CCCNC(=O)CC

| ion formed | atom | proton affinity (kJ/mol) |
| --- | --- | --- |
| CCCNC(=[OH+])CC | O | 908.0 |

### CP(C)C=CO

| ion formed | atom | proton affinity (kJ/mol) |
| --- | --- | --- |
| C[PH+](C)C=CO | P | 960.7 |

### C=CCC(O)C=C

| ion formed | atom | proton affinity (kJ/mol) |
| --- | --- | --- |
| C=CCC([OH2+])C=C | O | 818.9 |

### c1cnc2nocc2c1

| ion formed | atom | proton affinity (kJ/mol) |
| --- | --- | --- |
| c1c[nH+]c2nocc2c1 | N | 905.6 |
| c1cnc2[nH+]occ2c1 | N | 880.1 |

### C=CCOC(=O)CO

| ion formed | atom | proton affinity (kJ/mol) |
| --- | --- | --- |
| C=CC[OH+]C(=O)CO | O | 769.0 |

### ONc1ccsc1

| ion formed | atom | proton affinity (kJ/mol) |
| --- | --- | --- |
| O[NH2+]c1ccsc1 | N | 860.6 |